# Proton affinities, calculated (isolated molecules, 298.15 K, from a machine-learned potential, ±0.5 kcal/mol)

## CC(=O)CC=NCC#N

ion formed: atom, proton affinity (kcal/mol)
CC(=O)CC=[NH+]CC#N: N, 217.8
CC(=O)CC=NCC#[NH+]: N, 191.4

## CC(=O)CC=NCCO

CC(=O)CC=[NH+]CCO: N, 231.6
CC(=O)CC=NCC[OH2+]: O, 209.1

## CC(=O)CC=NCCl

CC(=O)CC=[NH+]CCl: N, 222.4

## CC(=O)CC=NCF

CC(=O)CC=[NH+]CF: N, 219.6

## CC(=O)CC=NCN

CC(=O)CC=[NH+]CN: N, 232.8
CC(=O)CC=NC[NH3+]: N, 225.7

## CC(=O)CC=NCO

CC(=O)CC=[NH+]CO: N, 227.7

## CC(=O)CC=NC[N+](=O)[O-]

CC(=O)CC=[NH+]C[N+](=O)[O-]: N, 214.6
CC(=[OH+])CC=NC[N+](=O)[O-]: O, 196.8

## CC(=O)CN=CCBr

CC(=O)C[NH+]=CCBr: N, 221.2